Reaction thermochemistry, computed (gas phase, 298.15 K, ±3 kJ/mol):

reaction: type, reaction enthalpy (kJ/mol), Gibbs energy of reaction (kJ/mol)
CC(C)C(=O)C1CC1 + C (methane) = CC(C)C (isobutane) + O=CC1CC1 (formylcyclopropane): exchange of groups with methane, 39.7, 34.3
CC(C)C(=O)C1CC1 + ClCl (chlorine) = CC(C)C(=O)C1CC1Cl + Cl (hydrogen chloride): chlorination of a saturated carbon, -116.5, -114.1
CC(C)C(=O)C1CC1 + CN (methylamine) = CN=C(C(C)C)C1CC1 + O (water): imine formation with methylamine, 12.9, 18.1
CC(C)C(=O)C1CC1 + C#N (hydrogen cyanide) = CC(C)C(O)(C#N)C1CC1: addition of hydrogen cyanide to the carbonyl group, -39.9, 9.8